Bond lengths and angles, calculated (gas phase, atoms numbered as in the SMILES, hydrogens last)

**CS[C@H]1CCC(=O)[C@H](C2CC2)C1**

bond: length (Å)
- C1-S2: 1.801
- S2-C3: 1.812
- C3-C4: 1.525
- C4-C5: 1.532
- C5-C6: 1.512
- C6=O7: 1.212
- C6-C8: 1.518
- C8-C9: 1.514
- C9-C10: 1.501
- C10-C11: 1.505
- C8-C12: 1.535
- C12-C3: 1.526
- C11-C9: 1.502

angle: value (degrees)
- C1-S2-C3: 100.3
- S2-C3-C4: 107.7
- S2-C3-C12: 112.6
- C4-C3-C12: 110.3
- C3-C4-C5: 111.1
- C4-C5-C6: 111.3
- C5-C6-O7: 122.4
- C5-C6-C8: 115.6
- O7-C6-C8: 122.0
- C6-C8-C9: 109.8
- C6-C8-C12: 110.6
- C9-C8-C12: 112.4
- C8-C9-C10: 118.7
- C8-C9-C11: 118.2

**FC(F)c1cncnc1**

bond: length (Å)
- F1-C2: 1.356
- C2-F3: 1.357
- C2-C4: 1.498
- C4:C5: 1.388
- C5:N6: 1.333
- N6:C7: 1.333
- C7:N8: 1.333
- N8:C9: 1.333
- C9:C4: 1.389

angle: value (degrees)
- F1-C2-F3: 107.7
- F1-C2-C4: 110.1
- F3-C2-C4: 110.1
- C2-C4-C5: 121.6
- C2-C4-C9: 121.5
- C5-C4-C9: 116.8
- C4-C5-N6: 122.1
- C5-N6-C7: 115.9
- N6-C7-N8: 127.2
- C7-N8-C9: 115.9
- N8-C9-C4: 122.1

**N#C[C@H]1CCC[C@@H]1c1ccccc1**

bond: length (Å)
- N1#C2: 1.157
- C2-C3: 1.460
- C3-C4: 1.555
- C4-C5: 1.536
- C5-C6: 1.524
- C6-C7: 1.530
- C7-C8: 1.504
- C8:C9: 1.393
- C9:C10: 1.392
- C10:C11: 1.389
- C11:C12: 1.392
- C12:C13: 1.389
- C7-C3: 1.553
- C13:C8: 1.397

angle: value (degrees)
- N1-C2-C3: 178.5
- C2-C3-C4: 113.3
- C2-C3-C7: 111.7
- C4-C3-C7: 106.0
- C3-C4-C5: 105.3
- C4-C5-C6: 104.1
- C5-C6-C7: 102.9
- C6-C7-C8: 116.1
- C6-C7-C3: 102.5
- C8-C7-C3: 114.0
- C7-C8-C9: 120.5
- C7-C8-C13: 121.0
- C9-C8-C13: 118.5
- C8-C9-C10: 120.9

**C=C(C)N(C(=O)O)C1CCC1**

bond: length (Å)
- C1=C2: 1.333
- C2-C3: 1.496
- C2-N4: 1.432
- N4-C5: 1.361
- C5=O6: 1.211
- C5-O7: 1.356
- N4-C8: 1.461
- C8-C9: 1.539
- C9-C10: 1.544
- C10-C11: 1.542
- C11-C8: 1.543

angle: value (degrees)
- C1-C2-C3: 123.8
- C1-C2-N4: 119.8
- C3-C2-N4: 116.3
- C2-N4-C5: 117.6
- C2-N4-C8: 119.4
- C5-N4-C8: 121.0
- N4-C5-O6: 126.2
- N4-C5-O7: 111.7
- O6-C5-O7: 122.1
- N4-C8-C9: 116.8
- N4-C8-C11: 118.9
- C9-C8-C11: 88.1
- C8-C9-C10: 87.9
- C9-C10-C11: 88.0

**Fc1ccc(CC[C@H](Br)c2ccc(F)cc2)cc1**

bond: length (Å)
- F1-C2: 1.344
- C2:C3: 1.383
- C3:C4: 1.390
- C4:C5: 1.396
- C5-C6: 1.505
- C6-C7: 1.530
- C7-C8: 1.519
- C8-Br9: 1.976
- C8-C10: 1.497
- C10:C11: 1.392
- C11:C12: 1.392
- C12:C13: 1.381
- C13-F14: 1.342
- C13:C15: 1.385
- C15:C16: 1.387
- C5:C17: 1.394
- C17:C18: 1.392
- C18:C2: 1.382
- C16:C10: 1.396

angle: value (degrees)
- F1-C2-C3: 118.8
- F1-C2-C18: 119.0
- C3-C2-C18: 122.2
- C2-C3-C4: 118.4
- C3-C4-C5: 121.3
- C4-C5-C6: 120.4
- C4-C5-C17: 118.5
- C6-C5-C17: 121.1
- C5-C6-C7: 112.4
- C6-C7-C8: 114.3
- C7-C8-Br9: 109.6
- C7-C8-C10: 114.0
- Br9-C8-C10: 109.3
- C8-C10-C11: 119.6

**OC[SiH2]OC[SiH3]**

bond: length (Å)
- O1-C2: 1.431
- C2-Si3: 1.869
- Si3-O4: 1.645
- O4-C5: 1.432
- C5-Si6: 1.882

angle: value (degrees)
- O1-C2-Si3: 110.3
- C2-Si3-O4: 103.0
- Si3-O4-C5: 121.2
- O4-C5-Si6: 108.1